## Computed bond dissociation enthalpy by substituent (isolated molecules, 298.15 K, from a machine-learned potential, ±0.5 kcal/mol)

substituent: molecule; product; bond dissociation enthalpy (kcal/mol)
- acetyl: CC(=O)COCC(=O)O; CC(=O)CO[CH]C(=O)O + [H]; 86.7
- dimethylamino: CN(C)COCC(=O)O; CN(C)CO[CH]C(=O)O + [H]; 88.4
- chloro: O=C(O)COCCl; O=C(O)[CH]OCCl + [H]; 91.0
- nitro: O=C(O)COC[N+](=O)[O-]; O=C(O)[CH]OC[N+](=O)[O-] + [H]; 90.6
- mercapto: O=C(O)COCS; O=C(O)[CH]OCS + [H]; 88.8
- cyano: N#CCOCC(=O)O; N#CCO[CH]C(=O)O + [H]; 90.4
- methoxycarbonyl: COC(=O)COCC(=O)O; COC(=O)CO[CH]C(=O)O + [H]; 88.4
- amino: NCOCC(=O)O; NCO[CH]C(=O)O + [H]; 87.3